**Reaction energies (computed, gas phase, 298.15 K, ±3 kJ/mol)**

reaction,heat of reaction (kJ/mol)
O=C(O)c1ccnc([N+](=O)[O-])c1 + C -> Cc1ccnc([N+](=O)[O-])c1 + O=CO,24
O=Cc1cc(C(=O)O)ccn1 + O[N+](=O)[O-] -> O=Cc1nccc(C(=O)O)c1[N+](=O)[O-] + O,-68
O=Cc1cc(C2CC2)ccn1 + ClCl -> O=Cc1cc(C2CC2)cc(Cl)n1 + Cl,-127
O=Cc1cc(Cc2ccccc2)ccn1 + CO -> COC(O)c1cc(Cc2ccccc2)ccn1,-46